Reaction enthalpies from bond strengths (computed, gas phase, 298.15 K, bond dissociation enthalpies in kJ/mol, ±2 kJ/mol)

CSC=CC(=O)OCc1ccc(C#N)cc1 + Cl -> N#Cc1ccc(COC(=O)C=CSCCl)cc1 + [H][H]: ΔH 77.4 kJ/mol
  broken: C-H in CSC=CC(=O)OCc1ccc(C#N)cc1 396.2, Cl-H in Cl 431.1
  formed: C-Cl in N#Cc1ccc(COC(=O)C=CSCCl)cc1 314.5, H-H in [H][H] 435.4

CSCOC(=O)C=CCCO + [H][H] -> CSC + O=C(O)C=CCCO: ΔH -77.3 kJ/mol
  broken: C-O in CSCOC(=O)C=CCCO 338.1, H-H in [H][H] 435.4
  formed: C-H in CSC 391.1, O-H in O=C(O)C=CCCO 459.7